Isomers, calculated (isolated molecules, 298.15 K)

C8H7NO4 (±0.2 kcal/mol):

isomer	enthalpy above the lowest of these (kcal/mol)
O=C(O)[C@@H]1C(=O)N[C@H]1c1ccco1	0.0
O=C(O)[C@@H]1C(=O)N[C@@H]1c1ccco1	1.8

C13H24BN3O3S (±0.9 kcal/mol):

isomer	enthalpy above the lowest of these (kcal/mol)
C[C@@]1(B(O)O)N[C@H](NC(=O)[C@]23CCC[C@@H]2CCNC3)CS1	0.0
CC(C)(CNO)c1ccsc1N(B(O)O)[C@@H]1CCCCN1	35.1
C=C[C@@H]1C[C@@H]([C@H](O)[C@@H]2C[C@H]3[C@H](CS[C@@H]3B(O)O)N2)NCN1	36.1

C11H18F2O (±0.6 kcal/mol):

isomer	enthalpy above the lowest of these (kcal/mol)
FC(F)[C@@H]1CC[C@H]2CCOC[C@@H]2CC1	0.0
C[C@@H]1CC[C@@]2(C(F)F)CC[C@H]2C[C@@H]1O	9.0